**Computed conformers (gas phase, atoms numbered as in the SMILES, hydrogens last, ±0.4 kJ/mol)**

**CC(=O)Nc1cccc(C(=O)OCBr)c1**

conformer: shape | ΔE (kJ/mol)
1: C1-C2-N4-C5 -177°; C2-N4-C5-C6 -176°; C8-C9-C10-O11 -175°; C9-C10-O12-C13 -177°; C10-O12-C13-Br14 85° | 0.0
2: C1-C2-N4-C5 -177°; C2-N4-C5-C6 -2°; C8-C9-C10-O11 180°; C9-C10-O12-C13 -180°; C10-O12-C13-Br14 180° | 2.2
3: C1-C2-N4-C5 -178°; C2-N4-C5-C6 -2°; C8-C9-C10-O11 1°; C9-C10-O12-C13 180°; C10-O12-C13-Br14 178° | 2.7
4: C1-C2-N4-C5 -178°; C2-N4-C5-C6 179°; C8-C9-C10-O11 0°; C9-C10-O12-C13 -180°; C10-O12-C13-Br14 179° | 6.4
5: C1-C2-N4-C5 178°; C2-N4-C5-C6 -178°; C8-C9-C10-O11 -180°; C9-C10-O12-C13 180°; C10-O12-C13-Br14 -180° | 7.2

**CC(=O)Nc1cccc(C(=O)OCC(N)=O)c1**

1: C1-C2-N4-C5 -178°; C2-N4-C5-C6 174°; C8-C9-C10-O11 2°; C9-C10-O12-C13 179°; C10-O12-C13-C14 -176° | 0.0
2: C1-C2-N4-C5 180°; C2-N4-C5-C6 2°; C8-C9-C10-O11 179°; C9-C10-O12-C13 -176°; C10-O12-C13-C14 -88°; hydrogen bond N15-H···O11 2.07 Å | 4.1
3: C1-C2-N4-C5 -178°; C2-N4-C5-C6 0°; C8-C9-C10-O11 -175°; C9-C10-O12-C13 -179°; C10-O12-C13-C14 -168° | 4.1
4: C1-C2-N4-C5 177°; C2-N4-C5-C6 2°; C8-C9-C10-O11 -176°; C9-C10-O12-C13 -179°; C10-O12-C13-C14 -86° | 4.5
5: C1-C2-N4-C5 -179°; C2-N4-C5-C6 179°; C8-C9-C10-O11 -175°; C9-C10-O12-C13 -176°; C10-O12-C13-C14 -88°; hydrogen bond N15-H···O11 2.06 Å | 8.2

**CC(=O)Nc1cccc(C(=O)OCCN)c1**

1: C1-C2-N4-C5 -179°; C2-N4-C5-C6 0°; C8-C9-C10-O11 180°; C9-C10-O12-C13 -180°; C10-O12-C13-C14 -180° | 0.0
2: C1-C2-N4-C5 177°; C2-N4-C5-C6 2°; C8-C9-C10-O11 -178°; C9-C10-O12-C13 180°; C10-O12-C13-C14 -176° | 0.1
3: C1-C2-N4-C5 -176°; C2-N4-C5-C6 -4°; C8-C9-C10-O11 -180°; C9-C10-O12-C13 179°; C10-O12-C13-C14 -84° | 1.3
4: C1-C2-N4-C5 179°; C2-N4-C5-C6 176°; C8-C9-C10-O11 -5°; C9-C10-O12-C13 178°; C10-O12-C13-C14 178° | 2.0

**CC(=O)Nc1cccc(C(=O)OCF)c1**

1: C1-C2-N4-C5 -176°; C2-N4-C5-C6 -3°; C8-C9-C10-O11 180°; C9-C10-O12-C13 178°; C10-O12-C13-F14 -84° | 0.0
2: C1-C2-N4-C5 -179°; C2-N4-C5-C6 -3°; C8-C9-C10-O11 -4°; C9-C10-O12-C13 178°; C10-O12-C13-F14 -86° | 1.6
3: C1-C2-N4-C5 -178°; C2-N4-C5-C6 -2°; C8-C9-C10-O11 -6°; C9-C10-O12-C13 176°; C10-O12-C13-F14 -86° | 1.7
4: C1-C2-N4-C5 -177°; C2-N4-C5-C6 174°; C8-C9-C10-O11 -2°; C9-C10-O12-C13 -178°; C10-O12-C13-F14 82° | 3.2
5: C1-C2-N4-C5 -179°; C2-N4-C5-C6 -2°; C8-C9-C10-O11 179°; C9-C10-O12-C13 180°; C10-O12-C13-F14 -180° | 5.8

**CC(=O)Nc1cccc(C(=O)OC[N+](=O)[O-])c1**

1: C1-C2-N4-C5 176°; C2-N4-C5-C6 5°; C8-C9-C10-O11 -180°; C9-C10-O12-C13 178°; C10-O12-C13-N14 -79° | 0.0
2: C1-C2-N4-C5 177°; C2-N4-C5-C6 -1°; C8-C9-C10-O11 -6°; C9-C10-O12-C13 176°; C10-O12-C13-N14 -82° | 1.7
3: C1-C2-N4-C5 -176°; C2-N4-C5-C6 174°; C8-C9-C10-O11 -3°; C9-C10-O12-C13 -177°; C10-O12-C13-N14 79° | 2.1
4: C1-C2-N4-C5 176°; C2-N4-C5-C6 -171°; C8-C9-C10-O11 -172°; C9-C10-O12-C13 -176°; C10-O12-C13-N14 82° | 5.1

**CC(=O)OCOC(=O)c1cccc(Br)c1**

1: C1-C2-O4-C5 -179°; C2-O4-C5-O6 80°; O4-C5-O6-C7 83°; C5-O6-C7-O8 3°; O6-C7-C9-C10 5° | 0.0
2: C1-C2-O4-C5 178°; C2-O4-C5-O6 -80°; O4-C5-O6-C7 -84°; C5-O6-C7-O8 -3°; O6-C7-C9-C10 175° | 0.0
3: C1-C2-O4-C5 179°; C2-O4-C5-O6 -81°; O4-C5-O6-C7 -179°; C5-O6-C7-O8 2°; O6-C7-C9-C10 -178° | 3.9
4: C1-C2-O4-C5 179°; C2-O4-C5-O6 -81°; O4-C5-O6-C7 -177°; C5-O6-C7-O8 2°; O6-C7-C9-C10 4° | 4.4
5: C1-C2-O4-C5 -178°; C2-O4-C5-O6 178°; O4-C5-O6-C7 -80°; C5-O6-C7-O8 -2°; O6-C7-C9-C10 -2° | 5.1